## Conformers (calculated, isolated molecules, atoms numbered as in the SMILES, hydrogens last, ±0.004 eV)

### OCCn1cccc1NO

conformer: shape | relative energy (eV)
1: H11-O1-C2-C3 -61°; O1-C2-C3-N4 66°; C2-C3-N4-C5 81°; C7-C8-N9-O10 -87°; C8-N9-O10-H20 -114° | 0.000
2: H11-O1-C2-C3 61°; O1-C2-C3-N4 -78°; C2-C3-N4-C5 -119°; C7-C8-N9-O10 -114°; C8-N9-O10-H20 -118° | 0.004
3: H11-O1-C2-C3 -55°; O1-C2-C3-N4 -76°; C2-C3-N4-C5 -101°; C7-C8-N9-O10 77°; C8-N9-O10-H20 88°; hydrogen bond O10-H···O1 1.90 Å | 0.077
4: H11-O1-C2-C3 21°; O1-C2-C3-N4 71°; C2-C3-N4-C5 112°; C7-C8-N9-O10 -72°; C8-N9-O10-H20 -92°; hydrogen bond O10-H···O1 1.98 Å | 0.078
5: H11-O1-C2-C3 63°; O1-C2-C3-N4 -62°; C2-C3-N4-C5 92°; C7-C8-N9-O10 101°; C8-N9-O10-H20 -45° | 0.101

### OCCn1cccn1

1: H9-O1-C2-C3 49°; O1-C2-C3-N4 -71°; C2-C3-N4-C5 -126°; hydrogen bond O1-H···N8 2.04 Å | 0.000
2: H9-O1-C2-C3 -68°; O1-C2-C3-N4 62°; C2-C3-N4-C5 -103° | 0.062
3: H9-O1-C2-C3 166°; O1-C2-C3-N4 -69°; C2-C3-N4-C5 88° | 0.113
4: H9-O1-C2-C3 171°; O1-C2-C3-N4 177°; C2-C3-N4-C5 -110° | 0.147
5: H9-O1-C2-C3 78°; O1-C2-C3-N4 67°; C2-C3-N4-C5 -79° | 0.166